Tautomers, computed (gas phase, 298.15 K, ±0.3 to 0.9 kcal/mol)

tautomer A: tautomer B, ΔH (A to B) (kcal/mol), ΔG (A to B) (kcal/mol), B at equilibrium (%)
- Cc1scc(C(=O)NC2CCCC3CCSC3C2)c1C=O: Cc1scc(C(O)=NC2CCCC3CCSC3C2)c1C=O, 15.2, 15.3, <1
- CSc1cccc2cc(NC(C)=O)[nH]c12: C=C(O)N=C1Cc2cccc(SC)c2N1, 26.0, 26.7, <1
- CSc1cccc2cc(NC(C)=O)[nH]c12: CSc1cccc2c1N=C(N=C(C)O)C2, 9.6, 10.5, <1
- CSc1cccc2cc(NC(C)=O)[nH]c12: CSc1cccc2c1N=C(NC(C)=O)C2, 4.6, 4.6, <1
- CSc1cccc2cc(NC(C)=O)[nH]c12: C=C(O)Nc1cc2cccc(SC)c2[nH]1, 26.1, 26.5, <1
- CC(=O)CCC(C)C(F)(F)F: C=C(O)CCC(C)C(F)(F)F, 11.6, 12.0, <1
- CC(=O)CCC(C)C(F)(F)F: CC(O)=CCC(C)C(F)(F)F, 10.2, 10.2, <1
- CCC(NC(=O)c1ccccc1)C(C)=O: CCC(NC(=O)c1ccccc1)=C(C)O, 9.7, 10.2, <1
- CCC(NC(=O)c1ccccc1)C(C)=O: CCC(N=C(O)c1ccccc1)=C(C)O, 21.0, 20.9, <1
- CCC(NC(=O)c1ccccc1)C(C)=O: CCC(N=C(O)c1ccccc1)C(C)=O, 13.1, 13.9, <1
- CCC(NC(=O)c1ccccc1)C(C)=O: C=C(O)C(CC)N=C(O)c1ccccc1, 25.5, 26.1, <1
- N=C(O)CCN: NCCC(N)=O, -11.3, -11.9, >99
- N=C(O)CCN: NCC=C(N)O, 8.8, 8.7, <1
- O=[N+]([O-])CNS(=O)(=O)c1cccc(C(F)(F)F)c1: O=S(=O)(NC=[N+]([O-])O)c1cccc(C(F)(F)F)c1, 11.9, 11.6, <1
- C=C(C)C(Nc1ccccc1)C(=O)O: C=C(C)C(=Nc1ccccc1)C(O)O, 20.7, 20.3, <1
- C=C(C)C(Nc1ccccc1)C(=O)O: C=C(C)C(Nc1ccccc1)=C(O)O, 16.7, 17.4, <1
- CC(=O)C1CCN(C(C)=O)CC1: CC(=O)N1CCC(=C(C)O)CC1, 11.2, 11.0, <1
- CC(=O)C1CCN(C(C)=O)CC1: C=C(O)C1CCN(C(=C)O)CC1, 35.0, 35.6, <1
- CC(=O)C1CCN(C(C)=O)CC1: C=C(O)C1CCN(C(C)=O)CC1, 11.2, 11.6, <1
- CC(=O)C1CCN(C(C)=O)CC1: C=C(O)N1CCC(C(C)=O)CC1, 24.2, 24.3, <1